## Heats of reaction (calculated, isolated molecules, 298.15 K, ±0.5 to 1.1 kcal/mol)

reaction: heat of reaction (kcal/mol); Gibbs energy of reaction (kcal/mol); log10 K
- NCc1cc(C(=O)O)cc(F)n1 + chlorine, ClCl = NC(Cl)c1cc(C(=O)O)cc(F)n1 + hydrogen chloride, Cl: -33.8; -32.8; 24.0
- NCc1cc(C(=O)O)cc(F)n1 + chlorine, ClCl = NCc1cc(C(=O)O)c(Cl)c(F)n1 + hydrogen chloride, Cl: -20.5; -20.2; 14.8
- C=CCC(=C=O)C(=O)OC + water, O = C=CCC(=C=O)C(=O)O + methanol, CO: 4.9; 3.8; -2.8
- C=CCC(=C=O)C(=O)OC + hydrogen bromide, Br = COC(=O)C(=C=O)CC(C)Br: -21.3; -9.9; 7.3
- CC(C)c1ccc2cc(C3CC3)oc2c1 + chlorine, ClCl = CC(CCl)c1ccc2cc(C3CC3)oc2c1 + hydrogen chloride, Cl: -29.1; -28.5; 20.9
- CC(C)c1ccc2cc(C3CC3)oc2c1 + methane, C = propane, CCC + Cc1ccc2cc(C3CC3)oc2c1: 4.6; 2.0; -1.5
- c1cc2c(cc1COC1CCCCN1)SCCC2 + nitric acid, O[N+](=O)[O-] = O=[N+]([O-])c1cc(COC2CCCCN2)cc2c1CCCS2 + water, O: -26.1; -24.9; 18.3
- c1cc2c(cc1COC1CCCCN1)SCCC2 + methane, C = COC1CCCCN1 + Cc1ccc2c(c1)SCCC2: 6.3; 2.0; -1.5
- CC(O)(C#N)c1ccc(F)cc1 + chlorine, ClCl = CC(O)(C#N)c1ccc(F)cc1Cl + hydrogen chloride, Cl: -25.6; -24.4; 17.9
- CC(O)(C#N)c1ccc(F)cc1 = C=C(C#N)c1ccc(F)cc1 + water, O: 7.4; -3.9; 2.9
- O=NOC[N+](=O)[O-] + water, O = O=[N+]([O-])CO + O=NO: 1.0; 0.1; -0.1
- O=NOC[N+](=O)[O-] + 3 hydrogen, [H][H] = NCON=O + 2 water, O: -111.5; -108.0; 79.2